# House of single atoms of Ca, Ca16, calculated

Start (Å):
Ca (-4.62, -0.04, -0.01); Ca (-2.44, 0.01, -0.04); Ca (-0.41, -0.06, -0.06); Ca (1.74, 0.02, -0.04); Ca (3.94, 0.03, -0.05); Ca (4.49, 1.65, 0.07); Ca (4.56, 3.73, -0.07); Ca (4.52, 5.76, -0.04); Ca (3.17, 7.42, 0.01); Ca (1.79, 8.90, -0.08); Ca (0.24, 10.45, 0.08); Ca (-1.35, 9.35, 0.02); Ca (-2.86, 7.90, 0.05); Ca (-4.36, 6.31, 0.02); Ca (-4.61, 4.32, -0.13); Ca (-4.57, 2.10, 0.02)

Relaxed: Ca16
Energy released: 69.1 eV, ±2%


# Spiral of single atoms of C, C29

Start (Å):
C -0.31 0.86 -0.05
C -1.39 -0.00 0.04
C -1.04 -1.45 0.00
C 0.15 -2.12 -0.02
C 1.55 -1.77 0.04
C 2.55 -0.78 -0.00
C 2.73 0.53 0.02
C 2.34 1.80 0.09
C 1.30 2.94 0.01
C 0.02 3.36 0.02
C -1.39 3.32 0.04
C -2.58 2.55 0.02
C -3.54 1.71 0.02
C -4.11 0.30 -0.03
C -4.03 -1.19 -0.05
C -3.68 -2.47 0.03
C -2.80 -3.68 -0.02
C -1.51 -4.34 -0.01
C -0.26 -4.77 0.02
C 1.14 -4.70 0.09
C 2.58 -4.31 -0.17
C 3.60 -3.61 0.09
C 4.61 -2.48 0.09
C 5.16 -1.21 0.04
C 5.39 0.27 -0.02
C 5.30 1.58 0.08
C 4.77 2.86 0.10
C 4.11 4.07 0.13
C 3.05 5.27 0.06

Relaxed: C29
Energy released: 2062 kJ/mol, ±2%

Relaxed positions (Å):
C 0.82 8.07 0.21
C 1.43 9.17 0.25
C 1.54 10.49 0.22
C 0.80 11.51 0.07
C -0.39 11.98 -0.12
C -1.57 11.45 -0.25
C -2.27 10.39 -0.31
C -2.11 9.08 -0.24
C -1.48 8.01 -0.11
C -0.31 7.28 0.07
C -0.26 5.86 0.10
C -0.18 4.65 0.13
C -0.07 3.30 0.14
C 0.04 2.08 0.14
C 0.18 0.74 0.15
C 0.32 -0.48 0.14
C 0.51 -1.81 0.14
C 0.69 -3.02 0.13
C 0.91 -4.35 0.11
C 1.14 -5.55 0.09
C 1.42 -6.86 0.06
C 1.69 -8.06 0.03
C 2.00 -9.36 0.00
C 2.31 -10.56 -0.02
C 2.65 -11.83 -0.05
C 2.97 -13.04 -0.07
C 3.31 -14.29 -0.09
C 3.64 -15.53 -0.12
C 3.98 -16.78 -0.15


# Stick-man of single atoms of F and Li, Li13F7

Start (Å):
F 2.00 0.01 0.11
Li 1.05 1.80 -0.02
Li -1.07 1.73 -0.01
F -1.99 -0.01 -0.02
Li -1.03 -1.77 0.03
F 0.94 -1.57 0.06
Li 0.07 -3.89 0.11
F 0.00 -5.96 0.01
Li 0.00 -7.97 -0.04
Li -4.80 -1.85 0.04
Li -3.03 -2.54 -0.01
Li -1.35 -3.31 0.07
Li 3.27 -1.66 -0.00
F 4.62 -0.53 -0.02
Li -3.37 -13.33 0.06
Li -2.44 -11.85 0.04
Li -1.43 -10.29 0.10
Li 1.41 -10.31 -0.11
F 2.38 -11.82 0.08
F 3.29 -13.39 -0.03

Relaxed: Li13F7
Energy released: 746 kcal/mol, ±2%

Relaxed positions (Å):
F (1.22, -0.55, 0.44); Li (-0.51, -0.25, 0.23); Li (-2.76, -1.71, 0.10); F (-0.99, -2.05, 0.36); Li (0.83, -2.40, 0.56); F (0.53, -4.29, 0.45); Li (2.39, -4.43, 0.72); F (2.48, -6.18, 0.45); Li (2.85, -7.85, 0.12); Li (-4.12, -4.79, -0.30); Li (-1.25, -3.85, 0.25); Li (0.68, -6.08, 0.17); Li (2.84, -1.00, 0.68); F (2.72, -2.71, 0.81); Li (-4.85, -7.79, -0.89); Li (-2.93, -10.07, -1.61); Li (-2.15, -7.21, -0.66); Li (0.14, -8.96, -0.67); F (1.83, -9.08, -0.37); F (-0.43, -7.28, -0.37)

Heated to 2200 K, 1.5 ps at each temperature: Li11F7 and Li2


# Table of single atoms of Ca and F, Ca11F10

Start (Å):
F -2.23 -2.87 0.06
Ca -0.28 -2.91 -0.01
F 1.81 -2.78 0.01
Ca 3.81 -2.80 0.05
Ca 4.30 -1.23 -0.09
F 4.18 0.83 -0.01
F 4.22 2.79 -0.03
Ca 2.23 2.80 -0.03
F 0.29 2.90 -0.05
F -1.78 2.84 -0.11
F -3.77 2.79 0.05
Ca -4.18 1.18 -0.12
Ca -4.18 -0.78 0.10
Ca -4.30 -2.87 -2.07
F -4.28 -2.83 -4.26
Ca -4.21 2.82 -2.09
Ca -4.10 2.81 -4.18
F 4.20 -2.92 -2.00
F 4.21 -2.88 -4.16
Ca 4.24 2.79 -2.12
Ca 4.25 2.71 -4.23

Relaxed: Ca11F10
Energy released: 5141 kJ/mol, ±2%

Relaxed positions (Å):
F -2.55 -2.89 -0.53
Ca -0.72 -2.49 0.66
F 0.79 -3.99 0.85
Ca 2.63 -3.02 0.38
Ca 1.67 -1.14 -2.65
F 2.45 0.39 -1.28
F 2.74 2.62 0.30
Ca 1.76 0.77 0.87
F 0.08 1.37 2.09
F 0.17 1.76 -0.68
F -2.51 2.30 -0.93
Ca -1.61 1.44 0.81
Ca -4.09 -1.33 -0.05
Ca -2.16 -2.22 -2.71
F -4.10 -1.44 -2.17
Ca -1.17 1.83 -2.56
Ca 0.04 4.30 -5.43
F 2.85 -2.69 -1.69
F 3.39 2.67 -3.58
Ca 2.22 2.55 -1.78
Ca 2.54 1.60 -5.21

Heated to 2200 K, 1.5 ps at each temperature: Ca8F8, Ca2F2 and Ca